Conformers, computed (isolated molecules, atoms numbered as in the SMILES, hydrogens last, machine-learned potential, ±0.4 kJ/mol)

C(=C\[C@@H]1C[C@H]1c1ccccc1)/c1ccncc1

conformer: shape | relative energy (kJ/mol)
- 1: C1-C2-C3-C4 -148°; C4-C5-C6-C7 -51°; C2-C1-C12-C13 171° | 0.00
- 2: C1-C2-C3-C4 -17°; C4-C5-C6-C7 -150°; C2-C1-C12-C13 164° | 0.75
- 3: C1-C2-C3-C4 93°; C4-C5-C6-C7 34°; C2-C1-C12-C13 -165° | 3.28
- 4: C1-C2-C3-C4 93°; C4-C5-C6-C7 -48°; C2-C1-C12-C13 14° | 5.81
- 5: C1-C2-C3-C4 27°; C4-C5-C6-C7 -44°; C2-C1-C12-C13 -178° | 6.56

Br[C@@H]1OCOO1

- 1: differs in other angles | 0.00
- 2: differs in other angles | 5.58